## Calculated reaction enthalpies from bond strengths (gas phase, 298.15 K, bond dissociation enthalpies in kJ/mol, ±2 kJ/mol)

CC(=O)ON1CCC(C2CC2)C1 + ammonia, N → CC(=O)ON1CCC(N)C1 + cyclopropane, C1CC1; broken C-C in CC(=O)ON1CCC(C2CC2)C1 403.5, N-H in ammonia, N 448.6; formed C-N in CC(=O)ON1CCC(N)C1 355.1, C-H in cyclopropane, C1CC1 454.7; ΔH 852.1 - 809.8 = 42.3 kJ/mol

CC(=O)ON1CCC(Cl)C1 + hydrogen bromide, Br → ClC1CCN(Br)C1 + acetic acid, CC(=O)O; broken N-O in CC(=O)ON1CCC(Cl)C1 210.2, Br-H in hydrogen bromide, Br 364.7; formed N-Br in ClC1CCN(Br)C1 183.9, O-H in acetic acid, CC(=O)O 457.3; ΔH 574.9 - 641.2 = -66.3 kJ/mol

CC(=O)ON1CCC(c2ccccc2)C1 + hydrogen, [H][H] → methane, C + O=CON1CCC(c2ccccc2)C1; broken C-C in CC(=O)ON1CCC(c2ccccc2)C1 383.3, H-H in hydrogen, [H][H] 435.4; formed C-H in methane, C 438.0, C-H in O=CON1CCC(c2ccccc2)C1 406.0; ΔH 818.7 - 844.0 = -25.3 kJ/mol